Conformers, calculated (gas phase, atoms numbered as in the SMILES, hydrogens last, machine-learned potential, ±0.004 eV)

CC[C@@H]1C[C@H](OC(C)=O)CC[C@@H]1C1CC1

conformer	shape	energy above the lowest (eV)
1	C1-C2-C3-C4 -168°; C4-C5-O6-C7 82°; C5-O6-C7-C8 -179°; C11-C12-C13-C14 142°; C2 on C3 equatorial; O6 on C5 equatorial; C13 on C12 axial	0.000
2	C1-C2-C3-C4 -66°; C4-C5-O6-C7 81°; C5-O6-C7-C8 -180°; C11-C12-C13-C14 144°; C2 on C3 equatorial; O6 on C5 equatorial; C13 on C12 axial	0.003
3	C1-C2-C3-C4 -65°; C4-C5-O6-C7 157°; C5-O6-C7-C8 -180°; C11-C12-C13-C14 73°; C2 on C3 equatorial; O6 on C5 equatorial; C13 on C12 axial	0.006
4	C1-C2-C3-C4 43°; C4-C5-O6-C7 157°; C5-O6-C7-C8 -179°; C11-C12-C13-C14 142°; C2 on C3 equatorial; O6 on C5 equatorial; C13 on C12 axial	0.093
5	C1-C2-C3-C4 -65°; C4-C5-O6-C7 -64°; C5-O6-C7-C8 -178°; C11-C12-C13-C14 144°; C2 on C3 equatorial; O6 on C5 equatorial; C13 on C12 axial	0.107

CC[C@@H]1C[C@H](OC(C)=O)CC[C@H]1C1CC1

conformer	shape	energy above the lowest (eV)
1	C1-C2-C3-C4 -58°; C4-C5-O6-C7 83°; C5-O6-C7-C8 -179°; C11-C12-C13-C14 -143°; C2 on C3 equatorial; O6 on C5 equatorial; C13 on C12 equatorial	0.000
2	C1-C2-C3-C4 -61°; C4-C5-O6-C7 157°; C5-O6-C7-C8 179°; C11-C12-C13-C14 -144°; C2 on C3 equatorial; O6 on C5 equatorial; C13 on C12 equatorial	0.002
3	C1-C2-C3-C4 -144°; C4-C5-O6-C7 82°; C5-O6-C7-C8 -180°; C11-C12-C13-C14 -144°; C2 on C3 equatorial; O6 on C5 equatorial; C13 on C12 equatorial	0.060
4	C1-C2-C3-C4 -58°; C4-C5-O6-C7 82°; C5-O6-C7-C8 -179°; C11-C12-C13-C14 58°; C2 on C3 equatorial; O6 on C5 equatorial; C13 on C12 equatorial	0.077
5	C1-C2-C3-C4 -59°; C4-C5-O6-C7 -64°; C5-O6-C7-C8 178°; C11-C12-C13-C14 -143°; C2 on C3 equatorial; O6 on C5 equatorial; C13 on C12 equatorial	0.118